**Conformers of C[C@H]1CO[C@H](P(C)C)[C@](Cl)(CNc2cc(N)sc2C(F)(F)F)C1 (calculated, isolated molecules, atoms numbered as in the SMILES, hydrogens last, ±0.1 kcal/mol)**

conformer: shape | relative energy (kcal/mol)
1: O4-C5-P6-C7 70°; C5-C9-C11-N12 67°; C9-C11-N12-C13 -169°; C11-N12-C13-C14 16°; C14-C15-N16-H41 -152°; C1 on C2 equatorial; P6 on C5 equatorial; Cl10 on C9 equatorial; C11 on C9 axial | 0.00
2: O4-C5-P6-C7 163°; C5-C9-C11-N12 74°; C9-C11-N12-C13 93°; C11-N12-C13-C14 8°; C14-C15-N16-H41 -21°; C1 on C2 equatorial; P6 on C5 equatorial; Cl10 on C9 equatorial; C11 on C9 axial | 0.88
3: O4-C5-P6-C7 68°; C5-C9-C11-N12 -172°; C9-C11-N12-C13 -118°; C11-N12-C13-C14 30°; C14-C15-N16-H41 -148°; C1 on C2 equatorial; P6 on C5 equatorial; Cl10 on C9 equatorial; C11 on C9 axial | 0.91
4: O4-C5-P6-C7 63°; C5-C9-C11-N12 -61°; C9-C11-N12-C13 170°; C11-N12-C13-C14 -150°; C14-C15-N16-H41 22°; C1 on C2 equatorial; P6 on C5 equatorial; Cl10 on C9 equatorial; C11 on C9 axial; hydrogen bond N12-H···O4 2.07 Å | 2.25
5: O4-C5-P6-C7 143°; C5-C9-C11-N12 61°; C9-C11-N12-C13 -173°; C11-N12-C13-C14 17°; C14-C15-N16-H41 -152°; C1 on C2 axial; P6 on C5 axial; Cl10 on C9 axial; C11 on C9 equatorial | 3.27